## Computed geometry (gas phase, Å, at the energy minimum)

### CC[C@](CO[C@H](C)C(F)(F)F)(CC(N)=O)c1nc([N+](=O)[O-])no1, C11H15F3N4O5

38
C11H15F3N4O5
N 3.0496 -3.0345 1.0293
O -2.6604 -0.4716 -1.0556
H -1.3405 1.7872 -0.2941
N -1.4516 -2.3046 -0.5011
C -0.4521 0.5984 3.6742
C -0.3971 1.3641 2.3602
H -1.6024 -2.6958 -1.4140
H -2.4515 0.1335 1.3705
C -0.2792 -0.1357 -3.4403
H 0.4841 2.0071 2.3465
H 0.3466 2.2301 0.0565
C -0.3340 1.3967 -0.1250
C 2.3862 -1.7382 1.0924
N 3.0736 -0.6379 1.1512
H -1.3674 0.0170 3.7679
C -0.3644 0.4753 1.1004
C -1.5856 -0.4611 1.0818
H -0.6781 -2.6428 0.0475
N 1.0354 -1.6227 1.0669
H 0.7496 -0.4880 -3.4664
H -0.9298 -0.9301 -3.0884
H -0.4124 1.2912 4.5121
H -1.2678 2.0168 2.2691
H -0.5844 0.1497 -4.4443
F 1.6713 1.9683 -3.1771
F 0.2925 3.2791 -2.1708
O 4.2326 -3.0629 1.3113
O 2.0653 0.3197 1.1609
H -1.4502 -1.2519 1.8173
C 0.8939 -0.3316 1.1048
C -0.4022 1.0360 -2.4943
C 0.3767 2.2376 -3.0119
H 0.3925 -0.0852 3.7722
F -0.1101 2.6424 -4.1898
C -1.9356 -1.0627 -0.2711
H -1.4463 1.3452 -2.3994
O 0.1013 0.6366 -1.2383
O 2.3519 -3.9746 0.6889

Rotational constants (GHz): 0.334, 0.177, 0.161

### O=C(c1ccc2ccccc2c1)n1nnc(CO)n1, C13H10N4O2

29
C13H10N4O2
N 1.8172 1.3724 0.0817
C -3.0003 -0.5019 0.2493
C 5.2926 1.3982 -0.4532
N 2.8750 2.0380 -0.3841
H -5.0872 -0.8814 0.6407
O 0.4119 3.1583 0.0619
H -1.8857 2.6475 0.9306
H -5.0051 -3.2251 -0.1077
C -4.1131 -2.6158 -0.1364
H -3.9428 1.2807 1.0246
C -2.9032 -3.1742 -0.6055
N 2.1281 0.1976 0.6343
N 3.4138 0.0723 0.5105
H 0.3009 -0.7089 -0.5991
O 6.1304 0.9447 0.5864
H 5.8183 0.0776 0.8587
H -2.8799 -4.2046 -0.9297
C -1.7638 -2.4140 -0.6473
C -0.6175 -0.2664 -0.2450
C 0.4922 1.9647 0.1054
C -1.7855 -1.0633 -0.2199
C -4.1614 -1.3099 0.2809
C -1.8799 1.6116 0.6252
C -3.0148 0.8532 0.6694
H -0.8324 -2.8345 -1.0024
H 5.4857 2.4577 -0.5948
H 5.5131 0.8827 -1.3926
C -0.6594 1.0437 0.1738
C 3.8529 1.1989 -0.1158

Rotational constants (GHz): 0.968, 0.179, 0.155

### O/N=C(\C[SiH3])C(F)(F)F, C3H6F3NOSi

15
C3H6F3NOSi
C -0.8251 0.6397 1.6837
C -0.3927 0.2951 -0.8250
H -0.9349 1.2388 -0.8806
F -0.8489 0.0397 2.8609
Si 1.4044 0.5958 -1.3291
H 1.9799 1.6753 -0.5093
F -2.0106 1.2388 1.5013
H 2.1890 -0.6361 -1.1468
C -0.5311 -0.2906 0.5353
F 0.0960 1.6137 1.7333
H -0.8258 -0.3949 -1.5491
H -0.1181 -3.1853 0.0962
O -0.1694 -2.3005 -0.2733
H 1.4167 0.9936 -2.7491
N -0.4294 -1.5232 0.8516

Rotational constants (GHz): 1.783, 1.037, 0.787

### C[C@]12CCc3nsnc3[C@H]1CC[C@H](C(F)F)C2, C12H16F2N2S

33
C12H16F2N2S
H -1.0890 1.7863 -1.3135
H -2.7804 -0.1089 -1.0404
C 1.1007 -0.0273 2.0451
N 1.3875 -1.2449 -3.7256
C -0.0090 0.5350 -2.6981
H 2.3066 -1.3570 0.8392
F 0.5815 2.1107 3.8764
C -1.1285 0.4832 1.0419
C 0.9450 -1.5168 -1.4872
H 0.0243 -1.9942 0.3588
C -0.4486 1.5713 3.1686
H 0.6695 -0.8469 2.6303
C -1.9620 -0.8144 -0.8876
H -2.3027 -1.5813 -0.1909
N 1.6572 -2.6159 -1.6758
C -0.3030 1.0293 -1.2789
H -1.8955 1.2465 0.8971
H 0.5872 1.5226 -0.8854
C -0.7357 -0.0961 -0.3230
H -0.9156 0.8068 3.7921
C 0.7910 -0.7290 -2.6634
H 0.5272 1.2922 -3.2686
F -1.3578 2.5681 2.9842
C 0.4189 -1.1068 -0.1462
H -1.5870 -0.3192 1.6321
H 0.4796 1.9052 1.3241
H -0.9396 0.3422 -3.2350
S 2.0915 -2.6321 -3.2452
H 2.0852 0.2376 0.1543
H -1.7549 -1.3036 -1.8389
C 1.5759 -0.5598 0.7020
H 1.9409 0.3682 2.6142
C 0.0397 1.0492 1.8432

Rotational constants (GHz): 1.060, 0.223, 0.204

### C[C@]12CCc3nsnc3[C@H]1CC[C@@H](C(F)F)C2, C12H16F2N2S

33
C12H16F2N2S
C -0.0942 -0.7310 0.0394
H 2.0198 0.2153 -1.3623
H -0.9406 -0.3445 1.9792
C 3.5488 0.5846 -0.0002
F 3.7505 0.8168 1.3274
H -0.3226 0.6163 -1.6376
C -0.9499 -1.1536 1.2433
C -2.1439 0.5881 -0.5987
H -2.4528 -2.3998 0.3025
H 1.6097 2.4985 -1.0643
F 4.1458 -0.6063 -0.2829
C 1.3430 -0.4942 0.5458
H -1.0609 -1.9393 -1.5002
S -4.4091 1.1897 -1.0011
H -0.4794 -2.0162 1.7200
N -2.8348 1.5110 -1.2522
C -0.0681 1.8061 0.1114
C -2.3970 -1.4780 0.8850
H 1.3196 -0.1249 1.5735
C -2.9646 -0.3517 0.0856
N -4.2611 -0.1277 -0.0576
C 1.4372 1.9149 -0.1586
H 0.6395 -1.6064 -1.8015
H 1.8794 -1.4440 0.5627
H 4.0791 1.3607 -0.5527
H 0.1834 -2.7919 -0.5764
C -0.6446 0.5758 -0.5915
H 1.9174 2.4472 0.6638
H -2.9989 -1.6330 1.7792
H -0.2566 1.7209 1.1840
C 2.0769 0.5262 -0.3154
C -0.0873 -1.8324 -1.0199
H -0.5835 2.7027 -0.2295

Rotational constants (GHz): 1.075, 0.225, 0.205

### C[C@]12CCc3nsnc3[C@@H]1CC[C@H](C(F)F)C2, C12H16F2N2S

33
C12H16F2N2S
C 2.0332 -0.3832 1.1337
C -1.7799 0.4540 1.0891
C -1.0617 1.1586 -1.5771
H -3.7105 1.2088 0.4438
H 1.3326 -0.3840 -1.6572
H 0.3075 -0.9402 2.3150
H -2.0850 -0.1720 1.9303
F 1.9168 -2.6754 1.7218
H -1.5754 1.4494 1.4929
H 0.5647 0.7833 2.1295
S -2.3025 1.7133 -3.5266
C -2.9301 0.5421 0.0783
C 0.0149 0.9290 -0.5629
F 3.7409 -1.9429 0.7690
C 0.5830 -0.1702 1.5927
H 2.6778 -0.1669 1.9897
C -0.4750 -0.0913 0.4856
H -1.5405 -1.4305 -0.8712
C 2.3835 -1.8124 0.7789
C 1.3792 0.5763 -1.1389
C -2.4443 1.0185 -1.2568
C 2.4138 0.5570 -0.0158
N -3.2493 1.3009 -2.2658
H 1.6581 1.3133 -1.8912
H 3.3993 0.2911 -0.3985
H 0.1231 -1.8894 -0.6199
C -0.7474 -1.4687 -0.1255
N -0.8421 1.5415 -2.8224
H 0.1396 1.8781 -0.0219
H -3.3985 -0.4346 -0.0544
H 2.4984 1.5684 0.3887
H 2.0282 -2.1567 -0.1897
H -1.0524 -2.1651 0.6567

Rotational constants (GHz): 0.972, 0.246, 0.219